Conformers of C[Si](C)(C)C/C(O)=C\c1ccc(Cl)cc1, computed (isolated molecules, atoms numbered as in the SMILES, hydrogens last, from a machine-learned potential, ±0.4 kJ/mol)

conformer: shape | relative energy (kJ/mol)
1: C1-Si2-C5-C6 37°; Si2-C5-C6-O7 69°; C5-C6-O7-H27 180°; C6-C8-C9-C10 38° | 0.0
2: C1-Si2-C5-C6 -59°; Si2-C5-C6-O7 81°; C5-C6-O7-H27 -179°; C6-C8-C9-C10 130° | 0.2
3: C1-Si2-C5-C6 166°; Si2-C5-C6-O7 72°; C5-C6-O7-H27 -180°; C6-C8-C9-C10 -53° | 0.5
4: C1-Si2-C5-C6 80°; Si2-C5-C6-O7 -64°; C5-C6-O7-H27 -179°; C6-C8-C9-C10 -133° | 0.7